Interaction energies, calculated (gas phase, molecules kept rigid in the shapes that they have in contact, zero with the same shapes far apart, ±0.1 kcal/mol)

CCC(=O)F and acetone (CC(C)=O), C···C:

| distance (Å) | interaction energy (kcal/mol) |
| --- | --- |
| 2.80 | -3.0 |
| 3.00 | -5.7 |
| 3.20 | -6.4 |
| 3.40 | -6.0 |
| 3.60 | -5.3 |
| 3.90 | -4.2 |
| 4.20 | -3.2 |
| 4.70 | -2.1 |
| 5.20 | -1.4 |
| 6.20 | -0.7 |
| 7.20 | -0.4 |
| 9.20 | -0.2 |

C#CCCC=O and uracil (O=c1cc[nH]c(=O)[nH]1), C···H:

| distance (Å) | interaction energy (kcal/mol) |
| --- | --- |
| 1.93 | -3.5 |
| 2.13 | -7.2 |
| 2.33 | -8.0 |
| 2.53 | -7.5 |
| 2.73 | -6.6 |
| 3.03 | -5.1 |
| 3.33 | -3.8 |
| 3.83 | -2.3 |
| 4.33 | -1.4 |
| 5.33 | -0.6 |
| 6.33 | -0.3 |
| 8.33 | -0.1 |

O=C(O)/C=C/O and acetamide (CC(N)=O), H···O:

| distance (Å) | interaction energy (kcal/mol) |
| --- | --- |
| 1.25 | -4.2 |
| 1.45 | -16.6 |
| 1.65 | -19.2 |
| 1.85 | -17.9 |
| 2.05 | -15.4 |
| 2.35 | -11.5 |
| 2.65 | -8.3 |
| 3.15 | -5.0 |
| 3.65 | -3.1 |
| 4.65 | -1.4 |
| 5.65 | -0.7 |
| 7.65 | -0.3 |

N[C@@H]1C[C@@H]1Cl and methyl formate (COC=O), N···C:

| distance (Å) | interaction energy (kcal/mol) |
| --- | --- |
| 2.78 | -2.0 |
| 2.98 | -4.4 |
| 3.18 | -4.9 |
| 3.38 | -4.6 |
| 3.58 | -4.0 |
| 3.88 | -3.1 |
| 4.18 | -2.3 |
| 4.68 | -1.4 |
| 5.18 | -0.8 |
| 6.18 | -0.3 |
| 7.18 | -0.2 |
| 9.18 | -0.1 |

CC#CCOC and phenol (Oc1ccccc1), O···H:

| distance (Å) | interaction energy (kcal/mol) |
| --- | --- |
| 1.48 | -4.2 |
| 1.68 | -9.3 |
| 1.88 | -10.4 |
| 2.08 | -9.8 |
| 2.28 | -8.7 |
| 2.58 | -6.8 |
| 2.88 | -5.2 |
| 3.38 | -3.4 |
| 3.88 | -2.2 |
| 4.88 | -1.0 |
| 5.88 | -0.5 |
| 7.88 | -0.2 |

C#CC=C=C and ammonia (N), H···N:

| distance (Å) | interaction energy (kcal/mol) |
| --- | --- |
| 1.89 | -1.5 |
| 2.09 | -3.2 |
| 2.29 | -3.5 |
| 2.49 | -3.3 |
| 2.69 | -2.9 |
| 2.99 | -2.2 |
| 3.29 | -1.7 |
| 3.79 | -1.0 |
| 4.29 | -0.6 |
| 5.29 | -0.3 |
| 6.29 | -0.1 |
| 8.29 | 0.0 |